Calculated binding of pairs of molecules (gas phase, best geometry found, against the relaxed molecules far apart, ±0.4 kJ/mol):

pair: energy gained on contact (kJ/mol); closest contact
- COCC(=N)O with O: 47.9; H···O 1.79 Å
- C1CC1C1CC1 with C1CCOC1: 14.6; H···H 2.40 Å
- CC(=O)C(F)F with c1cc[nH]c1: 24.1; O···H 2.38 Å
- C1CO1 with BrBr: 24.0; O···Br 2.64 Å
- [SiH3][C@@H]1CSCS1 with NC=O: 32.0; H···O 2.44 Å
- CC(C)/C=C/S with C#N: 18.3; S···H 2.63 Å
- ClCC1C=C1 with CN(C)C: 21.9; H···N 2.27 Å
- C#CC/C=N/O with CN: 42.8; H···N 1.80 Å
- CC#CC(C)=S with COC: 18.1; H···O 2.52 Å
- Cc1ccccc1 with CSSC: 19.0; C···H 2.81 Å
- CBCOC with Cc1ccccc1: 19.8; H···H 2.53 Å
- Br[C@@H]1CCCO1 with Br: 21.8; O···H 1.87 Å